Calculated isomers (isolated molecules, 298.15 K)

C12H13NO3 (±0.011 eV):

isomer,relative enthalpy (eV)
CC(=O)N[C@H]1C[C@H](c2ccccc2)C(=O)O1,0.022
CC(=O)N[C@H]1C[C@@H](c2ccccc2)C(=O)O1,0.000

C15H18O2 (±0.012 eV):

isomer,relative enthalpy (eV)
COc1ccc(/C=C\C(=O)CC2CCC2)cc1,0.183
COc1ccc(/C=C/C(=O)CC2CCC2)cc1,0.000

C7H15N (±0.008 eV):

isomer,relative enthalpy (eV)
CC(C)/C=C\CCN,0.038
CC(C)/C=C/CCN,0.000

C7H9NO2 (±0.009 eV):

isomer,relative enthalpy (eV)
CCCOC(=O)/C=C\C#N,0.078
CCCOC(=O)/C=C/C#N,0.000

C11H21N3O5S (±0.04 eV):

isomer,relative enthalpy (eV)
C[C@H]1[C@H](S(C)(=O)=O)COCN1/C(CO)=N/[C@@H]1CCNO1,0.000
C=C[C@H](C)S(=O)(=O)[C@@]1(O)CCCC[C@H]1N(N)C[N+](=O)[O-],1.377

C10H18N2 (±0.01 eV):

isomer,relative enthalpy (eV)
C1C[C@H]2CCN[C@H]3NCC[C@@]23C1,0.060
C1C[C@H]2CCN[C@H]3NCC[C@]23C1,0.144
C1C[C@H]2CCN[C@@H]3NCC[C@@]23C1,1.243
C1C[C@H]2CCN[C@@H]3NCC[C@]23C1,0.000